## Vibrations of C1=CC(c2ccncc2)C=CO1, C10H9NO, calculated (gas phase, harmonic)

Vibrational wavenumbers, cm⁻¹: 22, 52, 106, 205, 274, 302, 384, 435, 452, 560, 570, 647, 666, 677, 755, 758, 780, 832, 866, 885, 912, 946, 952, 956, 979, 1004, 1009, 1018, 1037, 1090, 1105, 1124, 1228, 1238, 1241, 1250, 1302, 1310, 1340, 1379, 1391, 1442, 1449, 1528, 1613, 1644, 1678, 1738, 3006, 3168, 3172, 3187, 3192, 3197, 3198, 3235, 3238
Zero-point energy: 441 kJ/mol
Entropy at 298.15 K (vibrations below 60 cm^-1 counted as 60): 402.7 J/(mol K)
Rotational constants (GHz): 2.525, 0.563, 0.546